Distorted molecules: calculated forces (meV/Å, ±9) and positions (Å); atoms in the order of the SMILES, hydrogens last

## COC(=O)CC(=O)O[C@@H](C)C[N+](=O)[O-]

Energy above the relaxed shape: 372 meV

atom,Fx (meV/Å),Fy (meV/Å),Fz (meV/Å),x (Å),y (Å),z (Å)
C1,-222,-371,-2190,1.043,2.720,-1.384
O2,710,284,780,0.063,2.082,-0.557
C3,-485,-243,-899,-1.133,1.899,-1.077
O4,-44,-43,604,-1.439,2.202,-2.208
C5,623,760,-1647,-2.080,1.227,-0.078
C6,-22,-432,937,-1.359,0.363,0.857
O7,-118,385,851,-1.345,0.458,2.048
O8,975,-1437,-1249,-0.724,-0.594,0.212
C9,-329,534,1232,0.159,-1.456,0.962
C10,984,-934,-1093,-0.596,-2.622,1.575
C11,-2403,-373,-1939,1.292,-1.864,0.052
N12,138,16,-990,1.962,-0.661,-0.464
O13,326,496,809,2.466,0.091,0.334
O14,-77,-69,-90,1.975,-0.497,-1.676
H15,463,-982,426,0.666,3.722,-1.724
H16,-179,1155,1390,1.204,2.053,-2.311
H17,-302,38,86,1.970,2.773,-0.819
H18,-631,837,786,-2.574,2.000,0.438
H19,-359,-504,-97,-2.791,0.712,-0.692
H20,139,142,-60,0.554,-0.861,1.784
H21,-630,482,481,-1.356,-2.304,2.242
H22,-174,270,-195,0.098,-3.268,2.135
H23,-39,65,212,-1.034,-3.229,0.773
H24,682,649,1123,0.876,-2.410,-0.853
H25,975,-727,731,1.999,-2.448,0.559

Bond to hydrogen, length, relaxed length, force on H away from its neighbour:
C1–H15 1.123 1.087 -1160
C1–H16 1.153 1.085 -1810
C1–H17 1.087 1.083 -211
C5–H18 1.053 1.087 1296
C5–H19 1.071 1.087 536
C9–H20 1.089 1.087 83
C10–H21 1.060 1.088 899
C10–H22 1.101 1.089 -367
C10–H23 1.097 1.089 -175
C11–H24 1.136 1.084 -1456
C11–H25 1.048 1.089 1417

## C[Si](C)(C)/C(O)=C/C(=O)CC1CCC1

Energy above the relaxed shape: 459 meV

atom,Fx (meV/Å),Fy (meV/Å),Fz (meV/Å),x (Å),y (Å),z (Å)
C1,-328,932,-738,-0.845,3.737,-0.504
Si2,1468,-476,252,-0.510,2.706,-2.010
C3,-2347,-21,-1741,0.980,3.376,-2.977
C4,-572,-1388,-1243,-1.999,2.493,-3.055
C5,-954,1996,2376,0.044,0.950,-1.442
O6,731,-2090,-1381,0.386,0.181,-2.410
C7,-264,891,-235,0.074,0.566,-0.110
C8,68,56,486,0.495,-0.752,0.274
O9,111,-531,-211,0.865,-1.555,-0.588
C10,-634,-741,-1575,0.501,-1.116,1.765
C11,-420,310,-529,0.880,-2.553,2.042
C12,84,-20,1295,-0.102,-3.669,1.611
C13,1335,2006,-1388,0.266,-4.428,2.945
C14,-1032,-1491,360,0.796,-3.019,3.479
H15,-325,-69,311,-1.669,3.324,0.052
H16,6,-622,153,-1.116,4.771,-0.817
H17,462,-143,330,0.007,3.850,0.140
H18,-35,447,788,1.203,2.716,-3.851
H19,1283,184,794,1.818,3.506,-2.364
H20,480,-567,297,0.649,4.357,-3.400
H21,-227,794,1216,-1.770,1.806,-3.940
H22,-157,212,68,-2.339,3.424,-3.496
H23,523,405,-387,-2.832,2.020,-2.487
H24,-11,298,-191,0.644,-0.697,-1.990
H25,121,-503,-454,-0.212,1.303,0.655
H26,786,815,780,1.163,-0.429,2.217
H27,-123,46,238,-0.504,-0.907,2.125
H28,425,-13,-205,1.851,-2.775,1.633
H29,41,-165,-512,0.086,-4.176,0.687
H30,13,47,-124,-1.136,-3.325,1.662
H31,-1096,-618,938,-0.502,-4.945,3.429
H32,213,-263,48,1.105,-5.081,2.758
H33,289,68,65,-0.033,-2.526,4.000
H34,85,215,119,1.690,-3.053,4.088

Bond to hydrogen, length, relaxed length, force on H away from its neighbour:
C1–H15 1.076 1.090 436
C1–H16 1.114 1.090 -622
C1–H17 1.074 1.090 549
C3–H18 1.118 1.090 -887
C3–H19 1.046 1.090 1516
C3–H20 1.118 1.091 -752
C4–H21 1.144 1.089 -1464
C4–H22 1.085 1.091 204
C4–H23 1.114 1.091 -761
O6–H24 1.007 0.988 -342
C7–H25 1.100 1.081 -684
C10–H26 1.056 1.095 1357
C10–H27 1.088 1.095 201
C11–H28 1.077 1.090 464
C12–H29 1.071 1.086 527
C12–H30 1.091 1.090 -3
C13–H31 1.045 1.088 1546
C13–H32 1.079 1.090 316
C14–H33 1.096 1.091 -157
C14–H34 1.082 1.087 130

## CC(=O)O/C=C/C=C/C=C/Cl

Energy above the relaxed shape: 1597 meV

atom,Fx (meV/Å),Fy (meV/Å),Fz (meV/Å),x (Å),y (Å),z (Å)
C1,-2708,-1955,-2628,-1.059,-3.281,-3.097
C2,2837,986,983,-0.065,-2.577,-2.356
O3,-891,-134,-64,1.139,-2.734,-2.436
O4,-2228,-419,-854,-0.598,-1.649,-1.553
C5,4709,-2085,-883,0.150,-0.830,-0.822
C6,1087,2487,3617,-0.425,0.016,-0.024
C7,-1021,1677,-1865,0.430,0.800,0.981
C8,3358,-3778,-1619,-0.101,1.903,1.701
C9,-2653,2383,2269,0.854,2.659,2.478
C10,4384,-1211,-1062,0.271,3.594,3.353
Cl11,-1207,-578,-589,1.422,4.567,4.341
H12,-48,707,-277,-0.543,-4.041,-3.703
H13,1267,-1235,1324,-1.716,-2.588,-3.768
H14,311,1183,205,-1.734,-3.968,-2.530
H15,-2913,1188,620,1.323,-1.115,-0.948
H16,-230,-114,-196,-1.491,0.131,0.055
H17,-1634,18,746,1.553,0.718,0.785
H18,-547,620,317,-1.163,1.965,1.729
H19,-913,1,-204,1.948,2.513,2.464
H20,-961,258,156,-0.752,3.793,3.480

Bond to hydrogen, length, relaxed length, force on H away from its neighbour:
C1–H12 1.100 1.083 -358
C1–H13 1.167 1.088 -2208
C1–H14 1.118 1.088 -811
C5–H15 1.214 1.080 -3159
C6–H16 1.075 1.083 201
C7–H17 1.143 1.085 -1735
C8–H18 1.064 1.085 590
C9–H19 1.104 1.083 -902
C10–H20 1.050 1.079 1004

## C/N=C(/CN)C(C)=O

Energy above the relaxed shape: 4382 meV

atom,Fx (meV/Å),Fy (meV/Å),Fz (meV/Å),x (Å),y (Å),z (Å)
C1,11403,-7355,6536,0.050,-0.368,-2.711
N2,-2531,-1066,8308,-0.534,-0.688,-1.506
C3,-1676,-1122,-9512,-0.307,-0.281,-0.143
C4,-2922,-3150,-2366,-1.069,-0.653,0.987
N5,156,-1300,3426,-1.601,0.492,1.656
C6,6104,3133,923,0.584,0.734,0.035
C7,-491,-2791,4217,1.589,0.586,1.137
O8,-1245,833,-1507,0.855,1.659,-0.700
H9,-6179,8595,-6005,-0.413,0.296,-3.080
H10,-951,261,-949,0.327,-1.312,-3.175
H11,-1917,-17,-1097,1.151,0.027,-2.431
H12,245,378,1111,-1.835,-1.304,0.450
H13,161,59,1678,-0.449,-1.383,1.463
H14,40,1695,-2228,-1.896,0.083,2.618
H15,-183,-245,328,-2.366,0.892,1.130
H16,-1433,-257,1,2.499,1.240,1.106
H17,2279,336,-2386,0.887,0.644,2.174
H18,-860,2010,-480,1.998,-0.525,1.246

Bond to hydrogen, length, relaxed length, force on H away from its neighbour:
C1–H9 0.890 1.090 12122
C1–H10 1.088 1.088 -64
C1–H11 1.203 1.089 -2016
C4–H12 1.140 1.091 -904
C4–H13 1.070 1.092 800
N5–H14 1.086 1.011 -2622
N5–H15 1.011 1.011 -129
C7–H16 1.121 1.086 -1313
C7–H17 1.254 1.090 -3234
C7–H18 1.189 1.091 -2218

## CO[C@@](O)(CCC#N)B(O)O

Energy above the relaxed shape: 3874 meV

atom,Fx (meV/Å),Fy (meV/Å),Fz (meV/Å),x (Å),y (Å),z (Å)
C1,-26,-5949,954,0.059,0.572,2.217
O2,1673,-1525,6950,0.277,-0.326,0.989
C3,-7754,3131,-5509,-0.102,0.272,-0.047
O4,4638,-2855,-2201,0.444,1.590,-0.209
C5,-511,-988,1039,-0.021,-0.773,-1.224
C6,-3335,1391,-3821,1.346,-1.536,-1.059
C7,7039,3500,-877,2.310,-0.569,-1.242
N8,-3889,-2102,668,3.281,0.122,-1.419
B9,1739,-8769,4277,-1.823,0.785,-0.106
O10,63,5340,-2840,-2.770,-0.268,0.516
O11,-4273,2269,-798,-2.212,1.884,-0.541
H12,550,1524,-1771,0.249,-0.152,3.126
H13,-545,1412,-577,-1.003,0.634,2.344
H14,496,1912,422,0.758,1.317,2.059
H15,-2009,2934,947,1.369,1.177,-0.549
H16,184,-598,667,-0.175,-0.276,-2.209
H17,1155,2015,-628,-0.816,-1.616,-1.007
H18,305,-871,-689,1.397,-2.267,-1.822
H19,318,-1744,3855,1.310,-1.938,-0.155
H20,1700,-2039,922,-2.348,-0.988,0.882
H21,2485,2011,-993,-1.524,2.416,-0.802

Bond to hydrogen, length, relaxed length, force on H away from its neighbour:
C1–H12 1.178 1.085 -2215
C1–H13 1.071 1.093 554
C1–H14 1.034 1.087 1649
O4–H15 1.069 0.964 -3174
C5–H16 1.114 1.091 -882
C5–H17 1.179 1.090 -2335
C6–H18 1.058 1.089 1114
C6–H19 0.990 1.088 4217
O10–H20 0.911 0.959 2769
O11–H21 0.908 0.961 3347

## CC(=O)CC(=O)OOC(C)=O

Energy above the relaxed shape: 486 meV

atom,Fx (meV/Å),Fy (meV/Å),Fz (meV/Å),x (Å),y (Å),z (Å)
C1,17,-26,-16,-0.715,2.373,-0.185
C2,113,-15,44,0.497,2.410,0.697
O3,-45,1,-19,0.616,3.167,1.631
C4,71,209,353,1.653,1.461,0.360
C5,1733,2785,9649,1.200,0.142,-0.194
O6,-1829,-2692,-10903,1.020,-0.122,-1.244
O7,-24,-349,909,0.999,-0.712,0.865
O8,-41,49,-61,0.553,-1.986,0.397
C9,70,-23,60,-0.789,-1.945,0.090
C10,-48,25,0,-1.183,-3.289,-0.437
O11,-9,8,-28,-1.474,-0.978,0.220
H12,-22,18,-1,-1.368,3.201,0.064
H13,-12,-8,10,-1.238,1.426,-0.037
H14,-4,13,-5,-0.422,2.413,-1.234
H15,12,56,6,2.250,1.332,1.257
H16,-8,-24,11,2.253,1.939,-0.415
H17,20,-3,-8,-2.249,-3.422,-0.282
H18,11,-16,8,-0.619,-4.081,0.043
H19,-6,-8,-10,-0.969,-3.307,-1.504

Bond to hydrogen, length, relaxed length, force on H away from its neighbour:
C1–H12 1.084 1.084 27
C1–H13 1.092 1.092 14
C1–H14 1.090 1.090 4
C4–H15 1.085 1.085 5
C4–H16 1.090 1.090 -23
C10–H17 1.085 1.085 -20
C10–H18 1.084 1.084 21
C10–H19 1.088 1.088 9

## Br[C@@H]1CC[C@@H]1C1CC1

Energy above the relaxed shape: 232 meV

atom,Fx (meV/Å),Fy (meV/Å),Fz (meV/Å),x (Å),y (Å),z (Å)
Br1,532,-320,468,-2.665,1.188,0.120
C2,-1033,89,-648,-1.223,0.276,1.180
C3,-342,329,-312,-0.171,1.152,1.851
C4,-236,-661,962,0.823,0.043,1.481
C5,33,2220,709,-0.129,-0.474,0.375
C6,540,613,651,0.206,0.077,-0.972
C7,-242,672,-825,-0.336,-0.571,-2.186
C8,146,672,-967,1.128,-0.766,-1.816
H9,340,278,-282,-1.783,-0.372,1.870
H10,-57,-233,172,0.008,2.067,1.275
H11,150,11,44,-0.357,1.399,2.891
H12,-149,-15,-118,0.921,-0.673,2.302
H13,940,411,-559,1.808,0.323,1.218
H14,-272,-2114,-238,-0.260,-1.499,0.353
H15,-145,-841,-261,0.375,1.173,-0.964
H16,-136,-306,62,-1.008,-1.391,-2.030
H17,539,-602,617,-0.643,0.082,-3.028
H18,-117,355,-8,1.442,-1.750,-1.468
H19,-491,-555,533,1.858,-0.221,-2.445

Bond to hydrogen, length, relaxed length, force on H away from its neighbour:
C2–H9 1.100 1.085 -514
C3–H10 1.096 1.089 -294
C3–H11 1.085 1.086 19
C4–H12 1.094 1.087 -92
C4–H13 1.057 1.088 1124
C5–H14 1.034 1.090 2136
C6–H15 1.109 1.083 -855
C7–H16 1.072 1.081 328
C7–H17 1.109 1.078 -972
C8–H18 1.090 1.080 -357
C8–H19 1.107 1.080 -900

## C[Si](C)(C)/C=C\C(=O)C[C@@H]1CO1

Energy above the relaxed shape: 3962 meV

atom,Fx (meV/Å),Fy (meV/Å),Fz (meV/Å),x (Å),y (Å),z (Å)
C1,-760,4782,1346,2.270,0.604,-1.041
Si2,421,867,-2453,1.707,0.932,0.843
C3,-124,-4135,5506,2.749,2.363,1.428
C4,-9304,-868,-4871,2.043,-0.538,1.853
C5,662,359,-339,-0.069,1.579,1.008
C6,-150,-143,-979,-1.207,1.029,0.588
C7,-1056,1089,2933,-1.294,-0.271,-0.184
O8,1850,-508,-645,-0.394,-1.051,-0.291
C9,-1524,-3092,1582,-2.650,-0.690,-0.493
C10,656,-1009,5893,-2.737,-2.048,-1.136
C11,-2154,-1098,-3582,-2.673,-2.170,-2.470
O12,2328,903,-826,-4.019,-2.434,-1.687
H13,-773,-1893,-1089,1.678,-0.126,-1.458
H14,114,-2052,1421,2.126,1.607,-1.680
H15,802,-717,-178,3.326,0.480,-1.007
H16,-344,-95,263,3.795,2.003,1.475
H17,-487,3732,-1823,2.826,3.169,0.850
H18,1106,467,-3527,2.392,2.465,2.656
H19,9166,-2651,-41,2.924,-0.793,1.905
H20,1812,2448,1760,1.379,-1.460,1.311
H21,-1737,382,3829,1.755,-0.388,2.794
H22,224,-447,372,-0.192,2.619,1.339
H23,-123,-297,-210,-2.122,1.602,0.718
H24,1367,-39,428,-3.404,-0.719,0.337
H25,-1557,2819,-2894,-3.189,-0.030,-1.015
H26,-928,1715,-1291,-2.247,-2.895,-0.485
H27,-345,1897,-146,-2.717,-1.462,-3.241
H28,856,-2415,-439,-2.346,-3.020,-2.939

Bond to hydrogen, length, relaxed length, force on H away from its neighbour:
C1–H13 1.028 1.088 2231
C1–H14 1.198 1.090 -2490
C1–H15 1.064 1.092 874
C3–H16 1.107 1.092 -283
C3–H17 0.995 1.091 4045
C3–H18 1.283 1.091 -3647
C4–H19 0.919 1.092 9524
C4–H20 1.259 1.088 -3506
C4–H21 0.995 1.091 4180
C5–H22 1.098 1.088 -336
C6–H23 1.087 1.086 -78
C9–H24 1.122 1.094 -601
C9–H25 0.999 1.093 4213
C10–H26 1.175 1.083 -2338
C11–H27 1.048 1.083 1404
C11–H28 1.024 1.082 2478